Enthalpies of isomers (computed, isolated molecules, 298.15 K, ±0.009 eV)

C8H13N:

isomer: enthalpy above the lowest of these (eV)
- C=C/C=C\C=C/N(C)C: 0.266
- C=C/C=C/C=C\N(C)C: 0.195
- C=C/C=C\C=C\N(C)C: 0.051
- C=C/C=C/C=C/N(C)C: 0.000

C10H14NP:

- CP(C)C/C=C\c1ccncc1: 0.078
- CP(C)C/C=C/c1ccncc1: 0.000

C8H12O3:

- C=C(C)/C=C(/O)COC(C)=O: 0.083
- C=C(C)/C=C(\O)COC(C)=O: 0.000